Calculated geometry and vibrations (isolated molecules, Å, at the energy minimum):

CC[C@H]1CC[C@H](Br)C[C@H]1C=O, C9H15BrO:

26
CC[C@H]1CC[C@H](Br)C[C@H]1C=O
C -2.2314 -0.4098 1.6875
C -1.5684 -0.0407 0.3668
C -0.2086 0.6441 0.5376
C 0.8241 -0.2213 1.2655
C 1.2616 -1.4192 0.4293
C 1.7866 -1.0090 -0.9365
Br 3.5336 -0.1169 -0.7337
C 0.8283 -0.0910 -1.6743
C 0.3925 1.0848 -0.8130
C -0.5576 1.9970 -1.5370
O -0.9424 1.8395 -2.6705
H -2.3102 0.4603 2.3404
H -1.6721 -1.1770 2.2207
H -3.2363 -0.7940 1.5202
H -2.2314 0.6302 -0.1849
H -1.4713 -0.9346 -0.2519
H -0.3743 1.5462 1.1369
H 1.7001 0.3904 1.4899
H 0.4285 -0.5651 2.2206
H 0.4092 -2.0833 0.2544
H 2.0149 -2.0010 0.9587
H 2.0305 -1.8784 -1.5396
H -0.0470 -0.6811 -1.9577
H 1.2736 0.2646 -2.6015
H 1.2723 1.6991 -0.5832
H -0.9048 2.8661 -0.9448

Harmonic vibrations (cm^-1): 54, 72, 89, 122, 150, 188, 213, 243, 304, 346, 348, 368, 418, 499, 526, 577, 654, 710, 749, 800, 844, 862, 886, 943, 960, 990, 1018, 1037, 1057, 1069, 1080, 1118, 1133, 1168, 1188, 1208, 1256, 1265, 1287, 1311, 1318, 1332, 1358, 1368, 1386, 1392, 1403, 1411, 1419, 1430, 1476, 1487, 1495, 1501, 1510, 1520, 1777, 2902, 3002, 3011, 3024, 3034, 3038, 3046, 3051, 3075, 3096, 3097, 3111, 3113, 3120, 3120
Zero-point energy: 595.3 kJ/mol
Entropy at 298.15 K (vibrations below 60 cm^-1 counted as 60): 452.3 J/(mol K)
Rotational constants (GHz): 1.170, 0.507, 0.394

CC[C@H]1CC[C@@H](C#N)[C@H](Br)C1, C9H14BrN:

25
CC[C@H]1CC[C@@H](C#N)[C@H](Br)C1
C 2.6405 -0.6791 1.0935
C 1.2511 -1.1107 0.6445
C 0.1326 -0.1881 1.1350
C 0.2464 1.2468 0.6169
C -0.0125 1.3353 -0.8811
C -1.3985 0.7666 -1.2314
C -1.6115 0.8397 -2.6792
N -1.7229 0.9104 -3.8279
C -1.5286 -0.6647 -0.7139
Br -3.3244 -1.3408 -1.0708
C -1.2531 -0.7387 0.7783
H 2.6816 -0.5656 2.1773
H 3.3870 -1.4174 0.8058
H 2.9319 0.2708 0.6472
H 1.0458 -2.1149 1.0229
H 1.2343 -1.1904 -0.4444
H 0.1974 -0.1589 2.2267
H 1.2262 1.6648 0.8458
H -0.4870 1.8667 1.1401
H 0.7461 0.7837 -1.4392
H 0.0363 2.3690 -1.2220
H -2.1686 1.3739 -0.7486
H -0.8752 -1.3252 -1.2788
H -1.3523 -1.7731 1.1080
H -2.0225 -0.1601 1.2954

Harmonic vibrations (cm^-1): 50, 80, 95, 113, 188, 201, 245, 251, 268, 308, 341, 409, 422, 492, 506, 544, 622, 726, 761, 820, 838, 876, 926, 952, 969, 1013, 1041, 1065, 1073, 1091, 1094, 1139, 1148, 1190, 1219, 1248, 1260, 1296, 1315, 1317, 1331, 1358, 1367, 1384, 1391, 1399, 1415, 1420, 1488, 1491, 1499, 1506, 1511, 1520, 2294, 3021, 3032, 3033, 3039, 3042, 3046, 3055, 3070, 3092, 3094, 3102, 3113, 3117, 3120
Zero-point energy: 567.4 kJ/mol
Entropy at 298.15 K (vibrations below 60 cm^-1 counted as 60): 449.0 J/(mol K)
Rotational constants (GHz): 1.168, 0.496, 0.392